Conformers of O=C(/C=C\Cc1ccccc1)OCC1CCC1, calculated (gas phase, atoms numbered as in the SMILES, hydrogens last, from a machine-learned potential, ±0.4 kJ/mol)

conformer	shape	relative energy (kJ/mol)
1	O1-C2-C3-C4 157°; C3-C4-C5-C6 102°; C4-C5-C6-C7 153°; O1-C2-O12-C13 -2°; C2-O12-C13-C14 170°	0.00
2	O1-C2-C3-C4 -7°; C3-C4-C5-C6 104°; C4-C5-C6-C7 90°; O1-C2-O12-C13 0°; C2-O12-C13-C14 -176°	0.20
3	O1-C2-C3-C4 -10°; C3-C4-C5-C6 105°; C4-C5-C6-C7 90°; O1-C2-O12-C13 0°; C2-O12-C13-C14 -178°	0.21
4	O1-C2-C3-C4 10°; C3-C4-C5-C6 -105°; C4-C5-C6-C7 89°; O1-C2-O12-C13 2°; C2-O12-C13-C14 82°	0.25